Computed conformers (isolated molecules, atoms numbered as in the SMILES, hydrogens last, machine-learned potential, ±0.004 eV)

O=C[C@H]1CCC=C1Cc1ccccc1:

conformer	shape	energy above the lowest (eV)
1	O1-C2-C3-C4 151°; C6-C7-C8-C9 -121°; C7-C8-C9-C10 -101°	0.000
2	O1-C2-C3-C4 144°; C6-C7-C8-C9 0°; C7-C8-C9-C10 -88°	0.019
3	O1-C2-C3-C4 -11°; C6-C7-C8-C9 119°; C7-C8-C9-C10 -62°	0.027
4	O1-C2-C3-C4 -120°; C6-C7-C8-C9 -128°; C7-C8-C9-C10 -107°	0.028
5	O1-C2-C3-C4 1°; C6-C7-C8-C9 -3°; C7-C8-C9-C10 -88°	0.047

O=C[C@H]1CCC=C1Oc1ccccc1:

conformer	shape	energy above the lowest (eV)
1	O1-C2-C3-C4 6°; C6-C7-O8-C9 2°; C7-O8-C9-C10 -96°	0.000
2	O1-C2-C3-C4 8°; C6-C7-O8-C9 -3°; C7-O8-C9-C10 -79°	0.003
3	O1-C2-C3-C4 -104°; C6-C7-O8-C9 15°; C7-O8-C9-C10 -112°	0.022
4	O1-C2-C3-C4 6°; C6-C7-O8-C9 -131°; C7-O8-C9-C10 -152°	0.025
5	O1-C2-C3-C4 123°; C6-C7-O8-C9 -3°; C7-O8-C9-C10 -78°	0.030

O=C[C@H]1CCC=C1c1cccs1:

conformer	shape	energy above the lowest (eV)
1	O1-C2-C3-C4 120°; C6-C7-C8-C9 -166°	0.000
2	O1-C2-C3-C4 6°; C6-C7-C8-C9 19°	0.049
3	O1-C2-C3-C4 123°; C6-C7-C8-C9 -1°	0.080

O=[N+]([O-])C1=CCC[C@H]1C1CCC1:

conformer	shape	energy above the lowest (eV)
1	O1-N2-C4-C5 171°; C7-C8-C9-C10 -173°	0.000
2	O1-N2-C4-C5 -4°; C7-C8-C9-C10 45°	0.008
3	O1-N2-C4-C5 167°; C7-C8-C9-C10 166°	0.030
4	O1-N2-C4-C5 -15°; C7-C8-C9-C10 -76°	0.060
5	O1-N2-C4-C5 175°; C7-C8-C9-C10 48°	0.067